# Calculated conformers (isolated molecules, atoms numbered as in the SMILES, hydrogens last, ±0.1 kcal/mol)

## C[C@H]([C@H]1C[C@@H]2C[C@H](C(F)F)[C@]2(C)N(C)[C@@H]1OCF)[Si](C)(C)C

conformer,shape,relative energy (kcal/mol)
1,C1-C2-C3-C4 56°; C6-C7-C8-F9 63°; N13-C15-O16-C17 129°; C15-O16-C17-F18 75°; C1-C2-Si19-C20 -39°,0.00
2,C1-C2-C3-C4 -58°; C6-C7-C8-F9 177°; N13-C15-O16-C17 112°; C15-O16-C17-F18 80°; C1-C2-Si19-C20 -75°; C2 on C3 equatorial; C6 on C5 axial; C7 on C11 axial; C12 on C11 axial; C14 on N13 equatorial; O16 on C15 equatorial,1.11
3,C1-C2-C3-C4 -56°; C6-C7-C8-F9 175°; N13-C15-O16-C17 130°; C15-O16-C17-F18 -78°; C1-C2-Si19-C20 42°; C2 on C3 equatorial; C6 on C5 axial; C7 on C11 axial; C12 on C11 axial; C14 on N13 equatorial; O16 on C15 equatorial,1.62
4,C1-C2-C3-C4 -50°; C6-C7-C8-F9 176°; N13-C15-O16-C17 129°; C15-O16-C17-F18 -79°; C1-C2-Si19-C20 -175°; C2 on C3 equatorial; C6 on C5 axial; C7 on C11 axial; C12 on C11 axial; C14 on N13 equatorial; O16 on C15 equatorial,1.87
5,C1-C2-C3-C4 -56°; C6-C7-C8-F9 -56°; N13-C15-O16-C17 130°; C15-O16-C17-F18 -78°; C1-C2-Si19-C20 164°; C2 on C3 equatorial; C6 on C5 axial; C7 on C11 axial; C12 on C11 axial; C14 on N13 equatorial; O16 on C15 equatorial,5.44

## C[C@H]([C@H]1C[C@@H]2C[C@H](C(F)F)[C@@]2(C)N(C)[C@H]1OCF)[Si](C)(C)C

conformer,shape,relative energy (kcal/mol)
1,C1-C2-C3-C4 57°; C6-C7-C8-F9 -43°; N13-C15-O16-C17 -42°; C15-O16-C17-F18 96°; C1-C2-Si19-C20 -40°,0.00
2,C1-C2-C3-C4 -53°; C6-C7-C8-F9 -173°; N13-C15-O16-C17 -118°; C15-O16-C17-F18 78°; C1-C2-Si19-C20 50°,2.34
3,C1-C2-C3-C4 162°; C6-C7-C8-F9 -171°; N13-C15-O16-C17 -62°; C15-O16-C17-F18 179°; C1-C2-Si19-C20 37°,2.36
4,C1-C2-C3-C4 -44°; C6-C7-C8-F9 76°; N13-C15-O16-C17 -89°; C15-O16-C17-F18 73°; C1-C2-Si19-C20 -54°,3.40
5,C1-C2-C3-C4 -67°; C6-C7-C8-F9 -165°; N13-C15-O16-C17 -134°; C15-O16-C17-F18 -73°; C1-C2-Si19-C20 42°; C2 on C3 axial; C6 on C5 equatorial; C7 on C11 equatorial; C12 on C11 axial; C14 on N13 equatorial; O16 on C15 equatorial,3.44

## C[C@H]([C@H]1C[C@@H]2C[C@@H](C(F)F)[C@@]2(C)N(C)[C@@H]1OCF)[Si](C)(C)C

conformer,shape,relative energy (kcal/mol)
1,C1-C2-C3-C4 32°; C6-C7-C8-F9 -64°; N13-C15-O16-C17 124°; C15-O16-C17-F18 74°; C1-C2-Si19-C20 69°; C2 on C3 axial; C6 on C5 equatorial; C7 on C11 equatorial; C12 on C11 axial; C14 on N13 equatorial; O16 on C15 axial,0.00
2,C1-C2-C3-C4 -69°; C6-C7-C8-F9 -180°; N13-C15-O16-C17 139°; C15-O16-C17-F18 -76°; C1-C2-Si19-C20 47°; C2 on C3 axial; C6 on C5 equatorial; C7 on C11 equatorial; C12 on C11 axial; C14 on N13 equatorial; O16 on C15 axial,2.19
3,C1-C2-C3-C4 33°; C6-C7-C8-F9 -81°; N13-C15-O16-C17 141°; C15-O16-C17-F18 -74°; C1-C2-Si19-C20 -48°; C2 on C3 axial; C6 on C5 equatorial; C7 on C11 equatorial; C12 on C11 axial; C14 on N13 equatorial; O16 on C15 axial,2.40
4,C1-C2-C3-C4 161°; C6-C7-C8-F9 -65°; N13-C15-O16-C17 136°; C15-O16-C17-F18 -73°; C1-C2-Si19-C20 -44°; C2 on C3 axial; C6 on C5 equatorial; C7 on C11 equatorial; C12 on C11 axial; C14 on N13 equatorial; O16 on C15 axial,3.46
5,C1-C2-C3-C4 -70°; C6-C7-C8-F9 39°; N13-C15-O16-C17 140°; C15-O16-C17-F18 -75°; C1-C2-Si19-C20 -74°; C2 on C3 axial; C6 on C5 equatorial; C7 on C11 equatorial; C12 on C11 axial; C14 on N13 equatorial; O16 on C15 axial,3.78

## C[C@H]([C@H]1SCCC[C@H]1C(F)(F)F)[C@H]1C[C@@H]2CCCC[C@H]2CN1

conformer,shape,relative energy (kcal/mol)
1,C1-C2-C3-S4 -66°; C7-C8-C9-F10 179°; C1-C2-C13-C14 -80°,0.00
2,C1-C2-C3-S4 -68°; C7-C8-C9-F10 -60°; C1-C2-C13-C14 174°,0.06
3,C1-C2-C3-S4 -55°; C7-C8-C9-F10 176°; C1-C2-C13-C14 61°,1.24
4,C1-C2-C3-S4 -64°; C7-C8-C9-F10 -65°; C1-C2-C13-C14 176°,1.25
5,C1-C2-C3-S4 18°; C7-C8-C9-F10 180°; C1-C2-C13-C14 -74°,1.87

## C[C@H]([C@H]1C[C@H]2CCS[C@@H]2C1)[C@@]1(C(F)F)CCC[C@@H]2N[C@H]2CC1

conformer,shape,relative energy (kcal/mol)
1,C1-C2-C3-C4 -49°; C1-C2-C11-C12 86°; C2-C11-C12-F13 -63°,0.00
2,C1-C2-C3-C4 -54°; C1-C2-C11-C12 -180°; C2-C11-C12-F13 51°,0.41
3,C1-C2-C3-C4 -53°; C1-C2-C11-C12 75°; C2-C11-C12-F13 179°,1.49
4,C1-C2-C3-C4 -60°; C1-C2-C11-C12 -79°; C2-C11-C12-F13 175°,2.00

## C[C@H]([C@H]1C[C@@H]2CCS[C@H]2C1)[C@@]1(C(F)F)CCC[C@@H]2N[C@H]2CC1

conformer,shape,relative energy (kcal/mol)
1,C1-C2-C3-C4 -44°; C1-C2-C11-C12 83°; C2-C11-C12-F13 -67°,0.00
2,C1-C2-C3-C4 -43°; C1-C2-C11-C12 -48°; C2-C11-C12-F13 71°,0.95
3,C1-C2-C3-C4 -43°; C1-C2-C11-C12 -161°; C2-C11-C12-F13 -73°,1.24
4,C1-C2-C3-C4 -43°; C1-C2-C11-C12 80°; C2-C11-C12-F13 63°,1.26
5,C1-C2-C3-C4 -44°; C1-C2-C11-C12 -159°; C2-C11-C12-F13 -72°,1.72